Computed reaction enthalpies from bond strengths (gas phase, 298.15 K, bond dissociation enthalpies in kcal/mol, from a machine-learned potential, ±0.5 kcal/mol)

C#Cc1cocc1C(C)=O + Br → CC(=O)c1cocc1Br + C#C
Broken: C-C in C#Cc1cocc1C(C)=O 146.2, Br-H in Br 87.2
Formed: C-Br in CC(=O)c1cocc1Br 85.0, C-H in C#C 133.2
ΔH = 233.4 - 218.2 = 15.2 kcal/mol